Bond strengths (calculated, gas phase, 298.15 K, ±0.5 kcal/mol)

**COC(CC#N)=NCO**

bond: radicals formed | bond dissociation enthalpy (kcal/mol)
C-O: [CH3] + N#CCC([O])=NCO | 72.9
C-O: C[O] + N#CC[C]=NCO | 97.4
C-C: CO[C]=NCO + [CH2]C#N | 85.2
C-C: [CH2]C(=NCO)OC + [C]#N | 111.2
C-N: COC(=[N])CC#N + [CH2]O | 81.4
C-O: [CH2]N=C(CC#N)OC + [OH] | 86.4
C-H: [CH2]OC(CC#N)=NCO + [H] | 99.8
C-H: COC([CH]C#N)=NCO + [H] | 91.1
C-H: COC(CC#N)=N[CH]O + [H] | 82.4
O-H: COC(CC#N)=NC[O] + [H] | 104.3

**OCC(CO)Oc1ccccc1**

C-O: [OH] + [CH2]C(CO)Oc1ccccc1 | 93.4
C-C: [CH2]O + OC[CH]Oc1ccccc1 | 84.2
C-O: OC[CH]CO + [O]c1ccccc1 | 68.2
C-O: [O]C(CO)CO + [c]1ccccc1 | 100.5
O-H: [O]CC(CO)Oc1ccccc1 + [H] | 105.2
C-H: O[CH]C(CO)Oc1ccccc1 + [H] | 93.4
C-H: OC[C](CO)Oc1ccccc1 + [H] | 95.5
C-H: OCC(CO)Oc1[c]cccc1 + [H] | 112.5
C-H: OCC(CO)Oc1c[c]ccc1 + [H] | 112.6
C-H: OCC(CO)Oc1cc[c]cc1 + [H] | 113.3

**CC(=O)OCCCCCC(C)(C)C**

C-C: [CH3] + CC(C)(C)CCCCCO[C]=O | 93.9
C-O: C[C]=O + CC(C)(C)CCCCC[O] | 99.9
C-O: CC([O])=O + [CH2]CCCCC(C)(C)C | 89.3
C-C: [CH2]OC(C)=O + [CH2]CCCC(C)(C)C | 89.5
C-C: [CH2]COC(C)=O + [CH2]CCC(C)(C)C | 90.3
C-C: [CH2]CCOC(C)=O + [CH2]CC(C)(C)C | 88.6
C-C: [CH2]CCCOC(C)=O + [CH2]C(C)(C)C | 88.8
C-C: [CH2]CCCCOC(C)=O + C[C](C)C | 85.9
C-C: C[C](C)CCCCCOC(C)=O + [CH3] | 86.9
C-H: [CH2]C(=O)OCCCCCC(C)(C)C + [H] | 98.5
C-H: CC(=O)O[CH]CCCCC(C)(C)C + [H] | 98.0
C-H: CC(=O)OC[CH]CCCC(C)(C)C + [H] | 99.9
C-H: CC(=O)OCC[CH]CCC(C)(C)C + [H] | 99.0
C-H: CC(=O)OCCC[CH]CC(C)(C)C + [H] | 97.8
C-H: CC(=O)OCCCC[CH]C(C)(C)C + [H] | 99.4
C-H: [CH2]C(C)(C)CCCCCOC(C)=O + [H] | 102.3

**CC(=O)Nc1cc([N+](=O)[O-])ccc1O**

C-C: [CH3] + O=[C]Nc1cc([N+](=O)[O-])ccc1O | 92.3
C-N: C[C]=O + [NH]c1cc([N+](=O)[O-])ccc1O | 80.7
C-N: CC([NH])=O + O=[N+]([O-])c1c[c]c(O)cc1 | 114.5
C-O: CC(=O)Nc1[c]ccc([N+](=O)[O-])c1 + [OH] | 116.7
C-H: [CH2]C(=O)Nc1cc([N+](=O)[O-])ccc1O + [H] | 98.2
N-H: CC(=O)[N]c1cc([N+](=O)[O-])ccc1O + [H] | 96.4
C-H: CC(=O)Nc1[c]c([N+](=O)[O-])ccc1O + [H] | 115.6
C-H: CC(=O)Nc1cc([N+](=O)[O-])[c]cc1O + [H] | 115.9
C-H: CC(=O)Nc1cc([N+](=O)[O-])c[c]c1O + [H] | 115.7
O-H: CC(=O)Nc1cc([N+](=O)[O-])ccc1[O] + [H] | 85.1
C-N: CC(=O)Nc1c[c]ccc1O + O=[N+][O-] | 75.7

**COC1CC2(OC(F)(F)F)CCCC2N1**

C-O: [CH3] + [O]C1CC2(OC(F)(F)F)CCCC2N1 | 83.6
C-O: C[O] + FC(F)(F)OC12C[CH]NC1CCC2 | 84.4
C-O: COC1C[C]2CCCC2N1 + [O]C(F)(F)F | 98.9
C-O: COC1CC2([O])CCCC2N1 + F[C](F)F | 100.4
C-F: COC1CC2(O[C](F)F)CCCC2N1 + [F] | 127.5
C-H: [CH2]OC1CC2(OC(F)(F)F)CCCC2N1 + [H] | 96.4
C-H: CO[C]1CC2(OC(F)(F)F)CCCC2N1 + [H] | 95.9
C-H: COC1[CH]C2(OC(F)(F)F)CCCC2N1 + [H] | 100.7
C-H: COC1CC2(OC(F)(F)F)[CH]CCC2N1 + [H] | 97.4
C-H: COC1CC2(OC(F)(F)F)C[CH]CC2N1 + [H] | 98.6
C-H: COC1CC2(OC(F)(F)F)CC[CH]C2N1 + [H] | 99.0
C-H: COC1CC2(OC(F)(F)F)CCC[C]2N1 + [H] | 93.7
N-H: COC1CC2(OC(F)(F)F)CCCC2[N]1 + [H] | 95.7

**O=CC([SiH3])C=CC1CO1**

C-C: [CH]=O + [SiH3][CH]C=CC1CO1 | 68.2
C-Si: O=C[CH]C=CC1CO1 + [SiH3] | 65.2
C-C: O=C[CH][SiH3] + [CH]=CC1CO1 | 94.3
C-C: [CH]=CC([SiH3])C=O + [CH]1CO1 | 108.2
C-H: O=[C]C([SiH3])C=CC1CO1 + [H] | 89.2
C-H: O=C[C]([SiH3])C=CC1CO1 + [H] | 80.2
Si-H: O=CC([SiH2])C=CC1CO1 + [H] | 93.0
C-H: O=CC([SiH3])[C]=CC1CO1 + [H] | 109.7
C-H: O=CC([SiH3])C=[C]C1CO1 + [H] | 110.3
C-H: O=CC([SiH3])C=C[C]1CO1 + [H] | 93.6
C-H: O=CC([SiH3])C=CC1[CH]O1 + [H] | 103.3

**NCC1CCC1N**

C-N: [NH2] + [CH2]C1CCC1N | 84.6
C-C: [CH2]N + NC1[CH]CC1 | 84.7
C-N: NCC1[CH]CC1 + [NH2] | 89.5
N-H: [NH]CC1CCC1N + [H] | 99.6
C-H: N[CH]C1CCC1N + [H] | 91.0
C-H: NC[C]1CCC1N + [H] | 100.0
C-H: NCC1[CH]CC1N + [H] | 100.5
C-H: NCC1C[CH]C1N + [H] | 101.1
C-H: NCC1CC[C]1N + [H] | 93.4
N-H: [NH]C1CCC1CN + [H] | 99.5

**O=C(O)c1ccc(F)cc1**

C-O: O=[C]c1ccc(F)cc1 + [OH] | 109.7
C-C: O=[C]O + Fc1cc[c]cc1 | 107.9
C-F: O=C(O)c1cc[c]cc1 + [F] | 126.8
O-H: [O]C(=O)c1ccc(F)cc1 + [H] | 109.8
C-H: O=C(O)c1[c]cc(F)cc1 + [H] | 114.2
C-H: O=C(O)c1c[c]c(F)cc1 + [H] | 115.6